Heats of reaction, calculated (isolated molecules, 298.15 K, ±0.03 eV)

reaction: reaction enthalpy (eV)
CSCC(=O)CC#N + ClCl (chlorine) = CSC(Cl)C(=O)CC#N + Cl (hydrogen chloride): -1.051
CSCC(=O)CC#N + NO (hydroxylamine) = CSCC(CC#N)=NO + O (water): -0.517
CSCC(=O)OC(C)=O + O (water) = CC(=O)O (acetic acid) + CSCC(=O)O: -0.399
CSCC(=O)OC(C)=O + OO (hydrogen peroxide) = CC(=O)OC(=O)CS(C)=O + O (water): -2.263
CSCC(=O)P(C)C + C (methane) = CCSC + CP(C)C=O: 0.445
CSCC(=O)P(C)C + NO (hydroxylamine) = CSCC(=NO)P(C)C + O (water): -0.509